# Acidities, computed (isolated molecules, 298.15 K, machine-learned potential, ±0.6 kcal/mol)

## COCCOP(=O)(O)O

ion formed: atom | deprotonation enthalpy (kcal/mol)
- COCCOP(=O)([O-])O: O | 331.6

## COC(=O)N1C(OC)NC2CCCCC21

- COC(=O)N1C(OC)[N-]C2CCCCC21: N | 368.1

## CCCCCCCS(C)(=O)=O

- [CH2-]S(=O)(=O)CCCCCCC: C | 367.4
- CCCCCC[CH-]S(C)(=O)=O: C | 368.4

## CC(=O)c1cocn1

- [CH2-]C(=O)c1cocn1: C | 361.8

## CCCNc1cccc(C(F)(F)F)c1

- CCC[N-]c1cccc(C(F)(F)F)c1: N | 354.3

## COC(=O)C1(C(N)=O)CNC(OC(F)(F)F)C1

- COC(=O)C1(C([NH-])=O)CNC(OC(F)(F)F)C1: N | 348.3